Electron affinities of radicals, computed (isolated molecules, 298.15 K, machine-learned potential, ±0.5 kcal/mol):

radical              anion                 electron affinity (kcal/mol)
COC1CCCC[C]1C#N      COC1CCCC[C-]1C#N      33.7
COC1CCCC[C]1C(N)=O   COC1CCCC[C-]1C(N)=O   37.7
COC1CCCC[C]1C(=O)O   COC1CCCC[C-]1C(=O)O   45.6
COC1CCCCC1C([NH])=O  COC1CCCCC1C([NH-])=O  67.3
COC1CCCCC1C([O])=O   COC1CCCCC1C(=O)[O-]   80.6